## Computed vibrations (isolated molecules, harmonic)

### C=C(/C=C\C(=O)O)CC, C7H10O2

Vibrational wavenumbers, cm⁻¹: 34, 50, 111, 191, 200, 215, 277, 330, 392, 458, 539, 582, 629, 689, 743, 760, 778, 814, 834, 900, 932, 983, 1012, 1035, 1088, 1113, 1161, 1254, 1298, 1335, 1352, 1372, 1415, 1436, 1479, 1498, 1504, 1514, 1643, 1679, 1798, 3043, 3060, 3113, 3124, 3141, 3142, 3146, 3193, 3237, 3776
Zero-point energy: 99.2 kcal/mol
Entropy at 298.15 K (vibrations below 60 cm^-1 counted as 60): 403.8 J/(mol K)
Rotational constants (GHz): 2.707, 1.090, 0.903

### C=C(/C=C\C(=O)O)CC#N, C7H7NO2

Vibrational wavenumbers, cm⁻¹: 33, 50, 78, 132, 194, 226, 275, 368, 389, 431, 469, 549, 578, 614, 675, 760, 776, 824, 841, 908, 946, 967, 979, 1007, 1015, 1169, 1231, 1250, 1312, 1341, 1393, 1433, 1460, 1487, 1649, 1682, 1796, 2302, 3072, 3129, 3154, 3158, 3198, 3252, 3773
Zero-point energy: 80.5 kcal/mol
Entropy at 298.15 K (vibrations below 60 cm^-1 counted as 60): 415.7 J/(mol K)
Rotational constants (GHz): 2.597, 0.740, 0.597